# Electron affinities of radicals (computed, isolated molecules, 298.15 K, ±0.5 kcal/mol)

| radical | anion | electron affinity (kcal/mol) |
| --- | --- | --- |
| [O]CCOCc1cscn1 | [O-]CCOCc1cscn1 | 47.3 |